## Bond lengths and angles of C[Si](C)(C)[C@@]1(Cc2nncs2)NCC[C@H]2C[C@H]21 (calculated, isolated molecules, atoms numbered as in the SMILES, hydrogens last)

bond: length (Å)
C1-Si2: 1.866
Si2-C3: 1.874
Si2-C4: 1.873
Si2-C5: 1.915
C5-C6: 1.561
C6-C7: 1.493
C7:N8: 1.304
N8:N9: 1.369
N9:C10: 1.299
C10:S11: 1.715
C5-N12: 1.467
N12-C13: 1.462
C13-C14: 1.521
C14-C15: 1.520
C15-C16: 1.503
C16-C17: 1.499
C17-C5: 1.521
S11:C7: 1.729
C17-C15: 1.517
C1-H18: 1.092
C1-H19: 1.089
C1-H20: 1.090
C3-H21: 1.091
C3-H22: 1.092
C3-H23: 1.092
C4-H24: 1.090
C4-H25: 1.091
C4-H26: 1.092
C6-H27: 1.091
C6-H28: 1.092
C10-H29: 1.078
N12-H30: 1.012
C13-H31: 1.097
C13-H32: 1.089
C14-H33: 1.090
C14-H34: 1.091
C15-H35: 1.081
C16-H36: 1.080
C16-H37: 1.080
C17-H38: 1.083

angle: value (degrees)
C1-Si2-C3: 109.1
C1-Si2-C4: 107.5
C1-Si2-C5: 111.3
C3-Si2-C4: 109.6
C3-Si2-C5: 108.4
C4-Si2-C5: 110.9
Si2-C5-C6: 111.9
Si2-C5-N12: 107.2
Si2-C5-C17: 110.0
C6-C5-N12: 113.7
C6-C5-C17: 105.1
N12-C5-C17: 108.8
C5-C6-C7: 114.7
C6-C7-N8: 124.1